Calculated positions (Å), relaxed positions (Å), forces (eV/Å, ±0.009) and work on the way back, half of force times distance (eV), distorted molecules. Atoms in the order of the SMILES, hydrogens last

NC/C=C(\Br)C1CC1

atom,x (Å),y (Å),z (Å),x0 (Å),y0 (Å),z0 (Å),Fx (eV/Å),Fy (eV/Å),Fz (eV/Å),work (eV)
N1,-0.56,2.74,-1.22,-0.62,2.72,-1.15,-2.41,1.68,1.73,0.12
C2,-0.30,1.43,-1.69,-0.39,1.42,-1.79,0.11,-0.08,-5.55,0.27
C3,0.20,0.47,-0.74,0.24,0.50,-0.80,2.71,4.35,-1.14,0.15
C4,-0.27,-0.70,-0.53,-0.15,-0.73,-0.45,1.26,-3.10,3.61,0.27
Br5,-1.72,-1.49,-1.40,-1.67,-1.55,-1.27,-0.10,-0.20,0.15,0.01
C6,0.46,-1.47,0.60,0.48,-1.59,0.56,-0.82,-6.69,-6.04,0.51
C7,1.12,-1.08,1.78,1.22,-0.99,1.72,13.18,9.68,-0.04,1.10
C8,-0.01,-1.63,1.96,-0.11,-1.65,1.95,-10.12,-3.65,2.29,0.53
H9,-1.28,2.53,-0.40,-1.34,2.63,-0.45,1.45,1.71,-2.38,0.10
H10,-0.90,3.44,-2.00,-0.95,3.39,-1.83,0.46,-2.35,2.54,0.26
H11,0.28,1.59,-2.72,0.31,1.58,-2.61,-0.05,-0.63,2.33,0.13
H12,-1.11,0.90,-2.13,-1.29,0.97,-2.20,-1.65,0.12,-0.43,0.17
H13,1.14,0.90,-0.36,1.12,0.88,-0.30,-0.22,-1.01,0.98,0.04
H14,0.79,-2.63,0.21,0.86,-2.53,0.18,-0.73,3.36,0.70,0.13
H15,1.15,0.14,1.74,1.26,0.08,1.79,0.09,-2.83,0.77,0.11
H16,2.16,-1.46,2.07,2.11,-1.51,2.06,-2.02,0.44,-0.57,0.04
H17,-0.17,-2.53,2.44,-0.14,-2.61,2.44,0.13,-2.13,0.46,0.09
H18,-0.86,-1.05,2.15,-0.95,-1.00,2.14,-1.25,1.31,0.61,0.09

Sum of the work: 4.12 eV. Energy above the relaxed shape: 4.01 eV

C[S@@](=O)/C=C(\c1ccc(N)cc1)C1CC1

atom,x (Å),y (Å),z (Å),x0 (Å),y0 (Å),z0 (Å),Fx (eV/Å),Fy (eV/Å),Fz (eV/Å),work (eV)
C1,-2.93,1.13,2.53,-2.93,1.13,2.53,0.00,-0.01,-0.01,0.00
S2,-2.32,1.00,0.84,-2.32,1.00,0.84,-0.29,0.10,-0.02,0.00
O3,-2.80,2.22,0.14,-2.80,2.22,0.14,0.04,-0.05,0.03,0.00
C4,-0.62,1.22,1.27,-0.62,1.22,1.27,-5.07,3.11,3.58,0.00
C5,0.31,0.68,0.64,0.39,0.64,0.59,7.38,-4.46,-4.97,0.51
C6,0.19,-0.15,-0.65,0.19,-0.15,-0.65,-0.62,0.76,0.89,0.00
C7,-0.66,0.29,-1.66,-0.66,0.29,-1.66,0.08,-0.06,-0.04,0.00
C8,-0.82,-0.44,-2.83,-0.82,-0.44,-2.83,0.03,0.03,-0.03,0.00
C9,-0.13,-1.64,-3.02,-0.13,-1.64,-3.02,0.01,0.01,0.04,0.00
N10,-0.34,-2.40,-4.16,-0.34,-2.40,-4.16,-0.03,-0.03,-0.01,0.00
C11,0.73,-2.08,-2.01,0.73,-2.08,-2.01,-0.01,0.04,-0.06,0.00
C12,0.90,-1.34,-0.86,0.90,-1.34,-0.86,0.01,0.14,0.30,0.00
C13,1.80,0.75,1.05,1.80,0.75,1.05,-1.19,0.28,0.36,0.00
C14,2.17,1.25,2.42,2.17,1.25,2.42,0.18,0.02,-0.01,0.00
C15,2.30,-0.21,2.11,2.30,-0.21,2.11,-0.19,0.05,-0.09,0.00
H16,-2.64,2.10,2.92,-2.64,2.10,2.92,0.00,-0.01,0.00,0.00
H17,-2.51,0.32,3.12,-2.51,0.32,3.12,0.00,0.00,0.01,0.00
H18,-4.01,1.05,2.48,-4.01,1.05,2.48,0.01,0.00,0.00,0.00
H19,-0.42,1.89,2.10,-0.42,1.89,2.10,-0.12,0.05,0.11,0.00
H20,-1.19,1.23,-1.55,-1.19,1.23,-1.55,-0.03,-0.02,0.00,0.00
H21,-1.49,-0.07,-3.60,-1.49,-0.07,-3.60,-0.01,0.00,-0.02,0.00
H22,0.43,-3.00,-4.41,0.43,-3.00,-4.41,0.01,-0.01,0.00,0.00
H23,-0.68,-1.89,-4.96,-0.68,-1.89,-4.96,0.00,0.00,-0.01,0.00
H24,1.27,-3.01,-2.15,1.27,-3.01,-2.15,0.00,0.03,0.01,0.00
H25,1.58,-1.70,-0.09,1.58,-1.70,-0.09,-0.01,-0.01,0.00,0.00
H26,2.50,0.96,0.26,2.50,0.96,0.26,-0.21,0.03,-0.10,0.00
H27,1.38,1.55,3.09,1.38,1.55,3.09,-0.01,0.02,-0.01,0.00
H28,3.07,1.83,2.49,3.07,1.83,2.49,0.03,0.01,0.05,0.00
H29,3.29,-0.63,1.99,3.29,-0.63,1.99,0.00,-0.01,-0.02,0.00
H30,1.56,-0.87,2.55,1.56,-0.87,2.55,0.02,-0.03,0.03,0.00

Sum of the work: 0.51 eV. Energy above the relaxed shape: 0.50 eV

S[C@H]1CC[C@@H](c2ccc(Cl)cc2)CC1

atom,x (Å),y (Å),z (Å),x0 (Å),y0 (Å),z0 (Å),Fx (eV/Å),Fy (eV/Å),Fz (eV/Å),work (eV)
S1,0.15,4.70,-0.06,0.15,4.70,-0.06,0.01,0.01,-0.01,0.00
C2,0.23,2.90,-0.22,0.23,2.90,-0.22,-0.01,-0.02,0.02,0.00
C3,0.78,2.21,1.03,0.78,2.21,1.03,0.01,0.03,0.00,0.00
C4,1.09,0.73,0.74,1.09,0.73,0.74,0.03,0.02,0.00,0.00
C5,0.18,0.14,-0.36,0.18,0.14,-0.36,-0.01,-0.06,0.03,0.00
C6,0.13,-1.36,-0.28,0.13,-1.36,-0.28,-1.05,0.14,1.86,0.00
C7,-0.47,-2.01,0.80,-0.47,-2.01,0.80,0.74,1.81,-1.33,0.00
C8,-0.52,-3.40,0.87,-0.52,-3.40,0.87,-4.07,2.56,7.25,0.00
C9,-0.14,-4.33,0.18,0.05,-4.15,-0.14,6.66,1.94,-11.79,2.69
Cl10,0.00,-5.88,-0.05,0.00,-5.88,-0.05,-0.40,-4.56,0.72,0.00
C11,0.66,-3.54,-1.23,0.66,-3.54,-1.23,-1.51,0.03,2.62,0.00
C12,0.70,-2.15,-1.29,0.70,-2.15,-1.29,0.31,-2.42,-0.57,0.00
C13,-1.20,0.79,-0.27,-1.20,0.79,-0.27,0.01,0.03,0.01,0.00
C14,-1.12,2.29,-0.61,-1.12,2.29,-0.61,0.00,-0.01,-0.05,0.00
H15,-0.74,4.72,0.94,-0.74,4.72,0.94,0.00,0.00,0.00,0.00
H16,0.95,2.76,-1.03,0.95,2.76,-1.03,0.01,0.00,-0.01,0.00
H17,0.03,2.29,1.82,0.03,2.29,1.82,0.00,0.00,0.00,0.00
H18,1.67,2.72,1.39,1.67,2.72,1.39,-0.01,0.00,0.00,0.00
H19,0.97,0.15,1.65,0.97,0.15,1.65,-0.01,-0.01,-0.02,0.00
H20,2.13,0.62,0.44,2.13,0.62,0.44,0.00,0.01,0.00,0.00
H21,0.61,0.40,-1.33,0.61,0.40,-1.33,0.01,0.01,0.00,0.00
H22,-0.92,-1.43,1.59,-0.92,-1.43,1.59,0.01,-0.10,-0.02,0.00
H23,-0.99,-3.89,1.71,-0.99,-3.89,1.71,-0.71,0.88,1.27,0.00
H24,1.11,-4.14,-2.01,1.11,-4.14,-2.01,-0.04,-0.27,0.06,0.00
H25,1.17,-1.67,-2.13,1.17,-1.67,-2.13,0.04,-0.01,-0.07,0.00
H26,-1.90,0.29,-0.94,-1.90,0.29,-0.94,-0.01,0.00,0.00,0.00
H27,-1.58,0.66,0.74,-1.58,0.66,0.74,0.01,-0.01,-0.01,0.00
H28,-1.28,2.45,-1.68,-1.28,2.45,-1.68,0.00,0.00,0.03,0.00
H29,-1.91,2.82,-0.09,-1.91,2.82,-0.09,-0.01,0.00,0.00,0.00

Sum of the work: 2.69 eV. Energy above the relaxed shape: 3.43 eV